Geometry of CC(=O)c1nc(C(=O)Nc2nccc3nnccc23)cnc1C=O, C15H10N6O3, computed (isolated molecules, Å, at the energy minimum)

Rotational constants (GHz): 0.615, 0.109, 0.098

34
C15H10N6O3
C 3.5078 0.0646 3.0432
C 3.2876 1.2614 2.1739
O 4.1590 1.8650 1.5963
C 1.8535 1.6980 1.9549
N 1.1402 0.9467 1.1206
C -0.0817 1.3819 0.8063
C -0.9239 0.5459 -0.1165
O -2.0733 0.8530 -0.3622
N -0.2602 -0.5357 -0.6143
C -0.8525 -1.6392 -1.2568
N -0.4681 -2.8007 -0.7990
C -0.9800 -3.9280 -1.3659
C -1.8917 -3.9139 -2.3813
C -2.2791 -2.6632 -2.9121
N -3.1461 -2.6634 -3.9689
N -3.4680 -1.5391 -4.5317
C -2.9319 -0.3735 -4.0798
C -2.0796 -0.2849 -3.0106
C -1.7400 -1.4831 -2.3646
C -0.5983 2.5700 1.3159
N 0.0974 3.3083 2.1780
C 1.3097 2.8639 2.5085
C 2.0276 3.6425 3.5547
O 2.9797 3.1995 4.1510
H 2.9029 -0.7680 2.6834
H 4.5601 -0.2010 3.0428
H 3.1826 0.3017 4.0564
H 0.6141 -0.7421 -0.1487
H -0.6207 -4.8562 -0.9460
H -2.3012 -4.8184 -2.8044
H -3.2421 0.5005 -4.6320
H -1.7009 0.6684 -2.6817
H -1.5828 2.9059 1.0259
H 1.5995 4.6332 3.7646